Conformers of Cc1ncc2cnncc2c1C(=O)Cn1cnnc1 (computed, isolated molecules, atoms numbered as in the SMILES, hydrogens last, machine-learned potential, ±0.4 kJ/mol):

conformer,shape,relative energy (kJ/mol)
1,C10-C11-C12-O13 108°; C11-C12-C14-N15 -28°; C12-C14-N15-C16 93°,0.00
2,C10-C11-C12-O13 -114°; C11-C12-C14-N15 21°; C12-C14-N15-C16 -102°,0.22
3,C10-C11-C12-O13 -99°; C11-C12-C14-N15 60°; C12-C14-N15-C16 -87°,0.41
4,C10-C11-C12-O13 65°; C11-C12-C14-N15 13°; C12-C14-N15-C16 66°,0.78